Enthalpies of isomers of C8H16O3S2 (calculated, isolated molecules, 298.15 K, machine-learned potential, ±0.01 eV)

isomer,enthalpy above the lowest of these (eV)
CCO[C@H]1C[C@H](S(C)(=O)=O)CCS1,0.000
CCO[C@H]1C[C@@H](S(C)(=O)=O)CCS1,0.146